**Conformers (calculated, isolated molecules, atoms numbered as in the SMILES, hydrogens last, from a machine-learned potential, ±0.4 kJ/mol)**

**O/N=C\[C@H]1c2ncsc2C[C@]1(Cl)Br**

conformer: shape | energy above the lowest (kJ/mol)
- 1: H14-O1-N2-C3 -179°; N2-C3-C4-C5 145° | 0.00
- 2: H14-O1-N2-C3 -180°; N2-C3-C4-C5 -54° | 4.90
- 3: H14-O1-N2-C3 -52°; N2-C3-C4-C5 66°; hydrogen bond O1-H···N6 1.93 Å | 16.37

**C=C[C@H](S/C=C/COC)C(C)C**

- 1: C1-C2-C3-S4 -113°; C2-C3-S4-C5 62°; C3-S4-C5-C6 152°; C5-C6-C7-O8 -116°; C6-C7-O8-C9 70° | 0.00
- 2: C1-C2-C3-S4 -116°; C2-C3-S4-C5 63°; C3-S4-C5-C6 -145°; C5-C6-C7-O8 -120°; C6-C7-O8-C9 70° | 0.03
- 3: C1-C2-C3-S4 -113°; C2-C3-S4-C5 62°; C3-S4-C5-C6 147°; C5-C6-C7-O8 127°; C6-C7-O8-C9 175° | 0.93
- 4: C1-C2-C3-S4 -119°; C2-C3-S4-C5 65°; C3-S4-C5-C6 -178°; C5-C6-C7-O8 -122°; C6-C7-O8-C9 -176° | 3.81
- 5: C1-C2-C3-S4 -112°; C2-C3-S4-C5 -74°; C3-S4-C5-C6 -140°; C5-C6-C7-O8 -122°; C6-C7-O8-C9 68° | 5.02

**C=C[C@H](S/C=C\COC)C(C)C**

- 1: C1-C2-C3-S4 -113°; C2-C3-S4-C5 65°; C3-S4-C5-C6 154°; C5-C6-C7-O8 -132°; C6-C7-O8-C9 71° | 0.00
- 2: C1-C2-C3-S4 -113°; C2-C3-S4-C5 64°; C3-S4-C5-C6 152°; C5-C6-C7-O8 -148°; C6-C7-O8-C9 -180° | 0.76
- 3: C1-C2-C3-S4 -117°; C2-C3-S4-C5 65°; C3-S4-C5-C6 154°; C5-C6-C7-O8 -148°; C6-C7-O8-C9 -180° | 1.33
- 4: C1-C2-C3-S4 -119°; C2-C3-S4-C5 63°; C3-S4-C5-C6 -165°; C5-C6-C7-O8 147°; C6-C7-O8-C9 177° | 5.04
- 5: C1-C2-C3-S4 109°; C2-C3-S4-C5 -68°; C3-S4-C5-C6 -145°; C5-C6-C7-O8 146°; C6-C7-O8-C9 180° | 5.06